Bond lengths and angles, computed (gas phase, atoms numbered as in the SMILES, hydrogens last)

N#CCC(=O)c1cccc(C2CC2)c1:

| bond | length (Å) |
| --- | --- |
| N1#C2 | 1.156 |
| C2-C3 | 1.460 |
| C3-C4 | 1.535 |
| C4=O5 | 1.210 |
| C4-C6 | 1.485 |
| C6:C7 | 1.398 |
| C7:C8 | 1.384 |
| C8:C9 | 1.393 |
| C9:C10 | 1.394 |
| C10-C11 | 1.482 |
| C11-C12 | 1.509 |
| C12-C13 | 1.496 |
| C10:C14 | 1.396 |
| C14:C6 | 1.393 |
| C13-C11 | 1.510 |

| angle | value (degrees) |
| --- | --- |
| N1-C2-C3 | 179.1 |
| C2-C3-C4 | 113.4 |
| C3-C4-O5 | 118.4 |
| C3-C4-C6 | 119.2 |
| O5-C4-C6 | 122.4 |
| C4-C6-C7 | 118.0 |
| C4-C6-C14 | 122.0 |
| C7-C6-C14 | 120.0 |
| C6-C7-C8 | 119.4 |
| C7-C8-C9 | 120.2 |
| C8-C9-C10 | 121.2 |
| C9-C10-C11 | 120.1 |
| C9-C10-C14 | 118.1 |
| C11-C10-C14 | 121.7 |

FC(F)(F)/C=C/Cl:

| bond | length (Å) |
| --- | --- |
| F1-C2 | 1.335 |
| C2-F3 | 1.338 |
| C2-F4 | 1.338 |
| C2-C5 | 1.490 |
| C5=C6 | 1.326 |
| C6-Cl7 | 1.714 |

| angle | value (degrees) |
| --- | --- |
| F1-C2-F3 | 107.4 |
| F1-C2-F4 | 107.4 |
| F1-C2-C5 | 112.8 |
| F3-C2-F4 | 106.8 |
| F3-C2-C5 | 111.1 |
| F4-C2-C5 | 111.0 |
| C2-C5-C6 | 121.4 |
| C5-C6-Cl7 | 122.2 |